## Bond dissociation enthalpy by substituent (calculated, isolated molecules, 298.15 K, machine-learned potential, ±1.9 kJ/mol)

| substituent | molecule | product | bond dissociation enthalpy (kJ/mol) |
| --- | --- | --- | --- |
| methoxy | COCC(=O)CCN | COCC(=O)[CH]CN + [H] | 392.2 |
| formyl | NCCC(=O)CC=O | NC[CH]C(=O)CC=O + [H] | 390.6 |
| isopropyl | CC(C)CC(=O)CCN | CC(C)CC(=O)[CH]CN + [H] | 394.0 |
| amino | NCCC(=O)CN | NC[CH]C(=O)CN + [H] | 391.7 |
| methyl | CCC(=O)CCN | CCC(=O)[CH]CN + [H] | 391.9 |
| acetyl | CC(=O)CC(=O)CCN | CC(=O)CC(=O)[CH]CN + [H] | 390.5 |
| methoxycarbonyl | COC(=O)CC(=O)CCN | COC(=O)CC(=O)[CH]CN + [H] | 393.0 |
| propargyl | C#CCCC(=O)CCN | C#CCCC(=O)[CH]CN + [H] | 391.3 |
| benzyl | NCCC(=O)CCc1ccccc1 | NC[CH]C(=O)CCc1ccccc1 + [H] | 386.2 |
| trifluoromethyl | NCCC(=O)CC(F)(F)F | NC[CH]C(=O)CC(F)(F)F + [H] | 388.2 |
| cyclopropyl | NCCC(=O)CC1CC1 | NC[CH]C(=O)CC1CC1 + [H] | 391.5 |
| dimethylamino | CN(C)CC(=O)CCN | CN(C)CC(=O)[CH]CN + [H] | 384.9 |